**Computed dissociation curves (isolated molecules, molecules kept rigid in the shapes that they have in contact, zero with the same shapes far apart, ±0.004 eV)**

CN and C1CO1, N···O

| distance (Å) | energy (eV) |
| --- | --- |
| 2.65 | -0.062 |
| 2.85 | -0.173 |
| 3.05 | -0.198 |
| 3.25 | -0.185 |
| 3.45 | -0.159 |
| 3.75 | -0.119 |
| 4.05 | -0.087 |
| 4.55 | -0.051 |
| 5.05 | -0.032 |
| 6.05 | -0.014 |
| 7.05 | -0.008 |
| 9.05 | -0.003 |

COC and NO, O···H

| distance (Å) | energy (eV) |
| --- | --- |
| 1.44 | -0.042 |
| 1.64 | -0.266 |
| 1.84 | -0.313 |
| 2.04 | -0.290 |
| 2.24 | -0.244 |
| 2.54 | -0.175 |
| 2.84 | -0.122 |
| 3.34 | -0.066 |
| 3.84 | -0.038 |
| 4.84 | -0.014 |
| 5.84 | -0.006 |
| 7.84 | -0.002 |

O=C=C/C=C/Cl and CN(C)C, H···N

| distance (Å) | energy (eV) |
| --- | --- |
| 1.82 | -0.115 |
| 2.02 | -0.209 |
| 2.22 | -0.230 |
| 2.42 | -0.218 |
| 2.62 | -0.194 |
| 2.92 | -0.152 |
| 3.22 | -0.116 |
| 3.72 | -0.073 |
| 4.22 | -0.048 |
| 5.22 | -0.022 |
| 6.22 | -0.011 |
| 8.22 | -0.004 |

S/C=C/CS and CC(C)=O, S···O

| distance (Å) | energy (eV) |
| --- | --- |
| 3.09 | -0.129 |
| 3.29 | -0.209 |
| 3.49 | -0.227 |
| 3.69 | -0.216 |
| 3.89 | -0.193 |
| 4.19 | -0.154 |
| 4.49 | -0.119 |
| 4.99 | -0.075 |
| 5.49 | -0.047 |
| 6.49 | -0.019 |
| 7.49 | -0.009 |
| 9.49 | -0.002 |

CNC(C)=O and O=C=O, O···C

| distance (Å) | energy (eV) |
| --- | --- |
| 2.34 | -0.061 |
| 2.54 | -0.160 |
| 2.74 | -0.183 |
| 2.94 | -0.171 |
| 3.14 | -0.148 |
| 3.44 | -0.111 |
| 3.74 | -0.081 |
| 4.24 | -0.048 |
| 4.74 | -0.030 |
| 5.74 | -0.013 |
| 6.74 | -0.007 |
| 8.74 | -0.002 |

C/N=N/CSC and c1cc[nH]c1, N···H

| distance (Å) | energy (eV) |
| --- | --- |
| 1.66 | -0.163 |
| 1.86 | -0.303 |
| 2.06 | -0.335 |
| 2.26 | -0.316 |
| 2.46 | -0.278 |
| 2.76 | -0.215 |
| 3.06 | -0.161 |
| 3.56 | -0.095 |
| 4.06 | -0.056 |
| 5.06 | -0.021 |
| 6.06 | -0.008 |
| 8.06 | -0.002 |